# Geometry, calculated (isolated molecules, Å, at the energy minimum)

## C=C[C@@H](F)N/C=C\c1ccco1, C9H10FNO

22
C=C[C@@H](F)N/C=C\c1ccco1
C -1.4734 -1.7947 0.5228
H 2.9629 3.7552 -1.3144
F -1.3877 -2.5360 -0.6648
H 2.8959 -0.8602 0.7703
C -2.8368 -1.1856 0.6265
C 1.9368 -0.4353 0.5172
C 3.0146 1.7088 -0.3751
N -0.4749 -0.8021 0.5875
H -1.3002 -2.5185 1.3217
H -4.7531 -0.8721 -0.1652
C 2.4450 2.8848 -0.9538
H 0.9636 -2.1552 1.2174
H -3.6202 -1.9420 -1.1693
C 1.9762 0.8780 -0.0712
H 4.0556 1.4991 -0.2057
H 0.2736 3.2851 -1.2932
C 0.8429 -1.1737 0.7790
H -3.0016 -0.5879 1.5137
O 0.7953 1.4764 -0.4280
C -3.7889 -1.3421 -0.2880
C 1.1055 2.6924 -0.9624
H -0.6311 0.0258 0.0349

Rotational constants (GHz): 2.082, 0.449, 0.393

## NC(=O)[C@@H]1C=CC1, C5H7NO

14
NC(=O)[C@@H]1C=CC1
H 0.3677 0.4483 1.8172
H 1.6205 1.5843 -0.5139
N -1.5605 0.8669 -0.8059
C 0.5220 -1.2619 0.3731
C 1.5367 -0.6428 -0.5627
H -2.5244 0.9771 -1.0610
O -2.1162 0.6104 1.3704
H -0.8714 0.7343 -1.5217
H -0.2936 -1.8109 -0.0958
C 1.2377 0.6178 -0.2186
C -1.2731 0.5882 0.4946
C 0.1652 0.2171 0.7742
H 0.9308 -1.8529 1.1904
H 2.2586 -1.0758 -1.2402

Rotational constants (GHz): 5.644, 2.072, 1.833